## Calculated tautomeric equilibria (gas phase, 298.15 K, ±0.3 to 0.7 kcal/mol)

tautomer A: tautomer B, ΔH (A to B) (kcal/mol), ΔG (A to B) (kcal/mol)
CC(=CO)CCC(F)(F)F: CC(C=O)CCC(F)(F)F, -7.5, -7.1
C=C(O)Oc1ccc2ccc(C(C)C)cc2n1: CC(=O)Oc1ccc2ccc(C(C)C)cc2n1, -20.2, -21.2
C=C(O)OC1CCCC(SC)N1: CSC1CCCC(OC(C)=O)N1, -25.6, -26.4
CS(=O)(=O)c1ccc(C(=N)O)o1: CS(=O)(=O)c1ccc(C(N)=O)o1, -12.0, -12.4
C=C(O)Oc1ncccc1[N+](=O)[O-]: CC(=O)Oc1ncccc1[N+](=O)[O-], -23.9, -24.2
CP(C)C1=C(O)OC1: CP(C)C1COC1=O, -30.9, -30.1
C#CCCC(=C)O: C#CCC=C(C)O, -1.6, -1.4
C#CCCC(C)=O: C#CCC=C(C)O, 10.4, 11.5
O=C(CC(F)(F)F)C(O)=Cc1cccs1: O=C(Cc1cccs1)C(=O)CC(F)(F)F, 2.8, 2.1
OC(=Cc1cccs1)C(O)=CC(F)(F)F: O=C(Cc1cccs1)C(=O)CC(F)(F)F, -9.7, -10.2
O=C(Cc1cccs1)C(O)=CC(F)(F)F: O=C(Cc1cccs1)C(=O)CC(F)(F)F, -7.3, -7.7